**Bond lengths and angles of O=C(N[C@@H]1CO[C@@H]2CCCC[C@@H]3SCOC[C@@]32C1)c1cc[nH]n1, computed (isolated molecules, atoms numbered as in the SMILES, hydrogens last)**

bond	length (Å)
O1=C2	1.221
C2-N3	1.351
N3-C4	1.449
C4-C5	1.512
C5-O6	1.416
O6-C7	1.428
C7-C8	1.525
C8-C9	1.528
C9-C10	1.530
C10-C11	1.531
C11-C12	1.534
C12-S13	1.830
S13-C14	1.811
C14-O15	1.400
O15-C16	1.418
C16-C17	1.538
C17-C18	1.543
C2-C19	1.484
C19:C20	1.407
C20:C21	1.374
C21:N22	1.355
N22:N23	1.338
C18-C4	1.528
N23:C19	1.332
C17-C7	1.549
C17-C12	1.551

angle	value (degrees)
O1-C2-N3	123.9
O1-C2-C19	121.7
N3-C2-C19	114.5
C2-N3-C4	121.5
N3-C4-C5	109.0
N3-C4-C18	113.1
C5-C4-C18	109.3
C4-C5-O6	110.5
C5-O6-C7	112.3
O6-C7-C8	105.8
O6-C7-C17	110.1
C8-C7-C17	116.6
C7-C8-C9	114.5
C8-C9-C10	115.1